**Calculated conformers of Oc1cc(-c2ccc(F)cc2)ccn1 (gas phase, atoms numbered as in the SMILES, hydrogens last, from a machine-learned potential, ±0.1 kcal/mol)**

conformer: shape | ΔE (kcal/mol)
1: H15-O1-C2-C3 179°; C3-C4-C5-C6 37° | 0.00
2: H15-O1-C2-C3 -1°; C3-C4-C5-C6 38° | 5.07